# Enthalpies of isomers of C16H26FNOS, calculated (gas phase, 298.15 K, ±0.013 eV)

isomer	relative enthalpy (eV)
O=C(N[C@H]1[C@H]2CCCC[C@H]2CCC[C@@H]1F)[C@@H]1CCCS1	0.109
O=C(N[C@H]1[C@@H]2CCCC[C@H]2CCC[C@@H]1F)[C@@H]1CCCS1	0.025
O=C(N[C@H]1[C@H]2CCCC[C@@H]2CCC[C@@H]1F)[C@H]1CCCS1	0.012
O=C(N[C@H]1[C@H]2CCCC[C@H]2CCC[C@H]1F)[C@H]1CCCS1	0.000